**Reaction enthalpies from bond strengths (calculated, isolated molecules, 298.15 K, bond dissociation enthalpies in kcal/mol, from a machine-learned potential, ±0.5 kcal/mol)**

CC1OCCCO1 + chlorine, ClCl → hydrogen chloride, Cl + CC1(Cl)OCCCO1
Broken: H-C in CC1OCCCO1 95.6, Cl-Cl in chlorine, ClCl 57.8
Formed: H-Cl in hydrogen chloride, Cl 103.0, C-Cl in CC1(Cl)OCCCO1 79.6
ΔH = 153.4 - 182.6 = -29.2 kcal/mol